Calculated bonds broken and formed (isolated molecules, 298.15 K, bond dissociation enthalpies in kJ/mol, machine-learned potential, ±2 kJ/mol)

COCOc1ccccc1 + methane (C) → CCOCOc1ccccc1 + hydrogen ([H][H]): ΔH 39.5 kJ/mol
  broken: C-H in COCOc1ccccc1 408.4, C-H in methane (C) 438.0
  formed: C-C in CCOCOc1ccccc1 371.5, H-H in hydrogen ([H][H]) 435.4

COCS(C)=O + methane (C) → CCOCS(C)=O + hydrogen ([H][H]): ΔH 38.6 kJ/mol
  broken: C-H in COCS(C)=O 407.3, C-H in methane (C) 438.0
  formed: C-C in CCOCS(C)=O 371.3, H-H in hydrogen ([H][H]) 435.4

COc1ccc(COCCC(=O)O)cc1 + bromine (BrBr) → O=C(O)CBr + COc1ccc(COCBr)cc1: ΔH -11.8 kJ/mol
  broken: C-C in COc1ccc(COCCC(=O)O)cc1 351.1, Br-Br in bromine (BrBr) 192.5
  formed: C-Br in O=C(O)CBr 259.6, C-Br in COc1ccc(COCBr)cc1 295.8

CP(C)COCCC#N + hydrogen chloride (Cl) → N#CCCCl + CP(C)CO: ΔH 4.8 kJ/mol
  broken: C-O in CP(C)COCCC#N 330.6, Cl-H in hydrogen chloride (Cl) 431.1
  formed: C-Cl in N#CCCCl 351.6, O-H in CP(C)CO 405.3